Calculated geometry (isolated molecules, Å, at the energy minimum):

**C1NC[C@@]23CC[C@H]2CC[C@H]3O1, C9H15NO**

26
C1NC[C@@]23CC[C@H]2CC[C@H]3O1
C -1.123 -0.668 0.326
H 1.731 -1.383 -0.931
H -1.546 1.888 -1.284
H -0.360 2.751 -0.271
C -0.315 -0.439 2.545
H 0.349 1.735 -2.950
H -2.091 -0.642 -0.174
H -0.830 -0.192 -2.051
H -0.724 -0.353 3.548
H 1.520 1.698 -1.614
C -0.253 0.482 -0.160
H 0.237 -2.370 0.636
H -0.969 -2.658 -0.594
N 0.411 0.748 2.201
C 0.126 -0.027 -1.536
C 0.513 1.423 -1.921
H -0.195 1.555 2.294
H 1.583 -0.209 0.807
H 0.691 -2.056 -2.180
C 0.909 0.649 0.830
H 1.505 1.532 0.603
C -0.289 -1.907 -0.197
O -1.430 -0.715 1.707
H 0.390 -1.276 2.514
C 0.708 -1.412 -1.303
C -0.548 1.847 -0.848

Rotational constants (GHz): 1.791, 1.128, 0.890

**CC(C)[C@@H]1CNCO[C@]1(Cl)C#N, C8H13ClN2O**

25
CC(C)[C@@H]1CNCO[C@]1(Cl)C#N
C 0.708 -2.084 -1.263
H 1.698 1.150 0.747
C -0.483 0.047 -0.669
H 0.231 1.807 -1.686
C 0.004 -1.320 -0.144
N -3.209 -0.978 1.275
Cl -2.499 1.896 -0.738
C 0.105 2.351 0.926
H 0.450 -0.700 1.907
C 0.626 1.058 -0.999
H 1.040 -2.301 1.464
N 1.150 1.766 0.166
H 1.650 -1.611 -1.543
H -0.894 -1.886 0.111
H 0.083 -2.152 -2.153
H 1.448 0.558 -1.506
H 0.938 -3.097 -0.935
C -1.491 0.738 0.276
H 0.479 2.755 1.859
C -2.466 -0.205 0.845
H -1.033 -0.161 -1.588
H 1.878 -0.883 0.870
H -0.385 3.130 0.343
C 0.889 -1.285 1.100
O -0.919 1.407 1.335

Rotational constants (GHz): 1.016, 0.776, 0.615

**C#C[C@@]1(S(N)(=O)=O)C[C@H]2CCCNCC[C@@H]2C1, C12H20N2O2S**

37
C#C[C@@]1(S(N)(=O)=O)C[C@H]2CCCNCC[C@@H]2C1
H 2.576 1.199 0.910
C -3.452 -2.163 -1.231
H -0.398 -2.142 -0.058
C 1.876 -0.783 0.414
C 3.435 0.674 -1.007
C -1.946 -0.716 0.420
H 3.824 -0.011 0.964
H -1.699 1.437 0.631
H -0.545 -1.865 1.676
H 1.950 -1.386 -0.495
C 1.543 1.968 -1.930
C 2.949 0.312 0.396
H 2.757 0.684 -2.911
H 2.060 -1.452 1.257
H -2.943 -2.110 3.422
C -2.779 -1.506 -0.477
H -0.267 2.682 -1.072
C -0.572 -1.379 0.703
C 0.502 1.953 -0.807
H -0.075 0.002 -1.506
C -0.140 0.585 -0.582
C 0.453 -0.257 0.556
H -2.282 0.957 -0.963
S -2.857 -0.464 1.954
O -4.074 0.207 1.631
O -1.947 0.085 2.914
H -4.047 -2.735 -1.899
H -4.119 -2.280 2.226
C -1.605 0.686 -0.157
H 4.100 -0.120 -1.351
H 1.010 2.020 -2.881
N 2.363 0.768 -1.986
N -3.175 -1.997 2.447
H 4.032 1.597 -0.954
H 0.934 2.307 0.131
H 0.408 0.360 1.462
H 2.148 2.883 -1.848

Rotational constants (GHz): 0.885, 0.249, 0.238